Computed conformers (gas phase, atoms numbered as in the SMILES, hydrogens last, from a machine-learned potential, ±0.1 kcal/mol):

**CC(=O)CCC(=O)OCO**

conformer  shape                                                                                                                      energy above the lowest (kcal/mol)
1          C1-C2-C4-C5 -176°; C2-C4-C5-C6 65°; C4-C5-C6-O7 24°; C5-C6-O8-C9 179°; C6-O8-C9-O10 68°; hydrogen bond O10-H···O7 2.20 Å   0.00
2          C1-C2-C4-C5 162°; C2-C4-C5-C6 -68°; C4-C5-C6-O7 -4°; C5-C6-O8-C9 178°; C6-O8-C9-O10 69°; hydrogen bond O10-H···O7 2.22 Å   0.34
3          C1-C2-C4-C5 154°; C2-C4-C5-C6 -67°; C4-C5-C6-O7 0°; C5-C6-O8-C9 180°; C6-O8-C9-O10 68°; hydrogen bond O10-H···O7 2.23 Å    0.36
4          C1-C2-C4-C5 176°; C2-C4-C5-C6 -60°; C4-C5-C6-O7 156°; C5-C6-O8-C9 178°; C6-O8-C9-O10 69°; hydrogen bond O10-H···O7 2.19 Å  1.16
5          C1-C2-C4-C5 178°; C2-C4-C5-C6 -180°; C4-C5-C6-O7 -2°; C5-C6-O8-C9 179°; C6-O8-C9-O10 67°; hydrogen bond O10-H···O7 2.20 Å  1.24

**CC(=O)CCC(=O)OCS**

conformer  shape                                                                                        energy above the lowest (kcal/mol)
1          C1-C2-C4-C5 -177°; C2-C4-C5-C6 179°; C4-C5-C6-O7 -1°; C5-C6-O8-C9 -179°; C6-O8-C9-S10 77°    0.00
2          C1-C2-C4-C5 174°; C2-C4-C5-C6 -59°; C4-C5-C6-O7 147°; C5-C6-O8-C9 179°; C6-O8-C9-S10 -82°    0.49
3          C1-C2-C4-C5 169°; C2-C4-C5-C6 -64°; C4-C5-C6-O7 -22°; C5-C6-O8-C9 -179°; C6-O8-C9-S10 -178°  0.97
4          C1-C2-C4-C5 161°; C2-C4-C5-C6 -66°; C4-C5-C6-O7 -10°; C5-C6-O8-C9 180°; C6-O8-C9-S10 -169°   0.99

**CC(=O)CCOC(=O)C[C@@H]1CO1**

conformer  shape                                                                                     energy above the lowest (kcal/mol)
1          C1-C2-C4-C5 -85°; C2-C4-C5-O6 -61°; C4-C5-O6-C7 90°; C5-O6-C7-O8 8°; O6-C7-C9-C10 167°    0.00
2          C1-C2-C4-C5 164°; C2-C4-C5-O6 -69°; C4-C5-O6-C7 172°; C5-O6-C7-O8 4°; O6-C7-C9-C10 -155°  0.38
3          C1-C2-C4-C5 -162°; C2-C4-C5-O6 69°; C4-C5-O6-C7 81°; C5-O6-C7-O8 0°; O6-C7-C9-C10 -176°   0.58
4          C1-C2-C4-C5 -162°; C2-C4-C5-O6 68°; C4-C5-O6-C7 176°; C5-O6-C7-O8 -2°; O6-C7-C9-C10 15°   0.73
5          C1-C2-C4-C5 174°; C2-C4-C5-O6 174°; C4-C5-O6-C7 78°; C5-O6-C7-O8 0°; O6-C7-C9-C10 90°     0.74

**CC(=O)CCOC(=O)CCCl**

conformer  shape                                                                                        energy above the lowest (kcal/mol)
1          C1-C2-C4-C5 -175°; C2-C4-C5-O6 -174°; C4-C5-O6-C7 -79°; C5-O6-C7-O8 -1°; O6-C7-C9-C10 -138°  0.00
2          C1-C2-C4-C5 176°; C2-C4-C5-O6 176°; C4-C5-O6-C7 79°; C5-O6-C7-O8 -2°; O6-C7-C9-C10 -177°     0.37
3          C1-C2-C4-C5 165°; C2-C4-C5-O6 -70°; C4-C5-O6-C7 172°; C5-O6-C7-O8 4°; O6-C7-C9-C10 -179°     0.47
4          C1-C2-C4-C5 180°; C2-C4-C5-O6 -180°; C4-C5-O6-C7 179°; C5-O6-C7-O8 0°; O6-C7-C9-C10 -179°    0.93
5          C1-C2-C4-C5 161°; C2-C4-C5-O6 -70°; C4-C5-O6-C7 178°; C5-O6-C7-O8 1°; O6-C7-C9-C10 153°      1.13